Distorted molecules, calculated positions (Å), displacements from the relaxed shape (Å), forces (eV/Å, ±0.009) and work on the way back, half of force times distance (eV). Atoms in the order of the SMILES, hydrogens last

O/C=C/[C@@H]1C[C@@H]1Cl

14
positions, displacements, forces, work
O -0.673 -2.160 2.049 -0.013 0.035 0.063 -2.018 -3.462 2.319 -0.026
C -0.172 -1.219 1.398 -0.085 -0.055 0.088 4.102 5.085 -8.527 0.689
C 0.068 -1.090 -0.127 0.116 -0.073 -0.114 2.603 5.234 10.880 0.660
C 0.777 0.244 -0.623 0.182 0.108 0.058 -5.157 -1.454 1.102 0.516
C 0.631 1.724 -0.016 0.056 0.213 0.041 -5.346 -7.959 -3.536 1.070
C -0.166 1.142 -1.369 0.061 -0.098 -0.082 0.064 2.103 2.509 0.204
Cl -2.060 1.132 -1.151 -0.086 -0.054 0.014 2.586 -0.199 -0.448 0.109
H -0.937 -2.832 1.426 0.121 -0.034 0.074 -0.343 -0.579 0.001 0.011
H 0.295 -0.417 1.938 -0.056 0.028 -0.049 -0.091 0.075 0.740 0.015
H -0.485 -1.760 -0.531 0.012 0.013 0.118 -3.150 -3.924 -4.281 0.297
H 1.456 -0.206 -1.231 -0.023 -0.106 0.030 2.982 0.285 -1.619 0.074
H 1.388 2.291 -0.097 -0.060 0.152 0.054 5.078 4.259 -0.477 -0.158
H -0.058 1.652 0.750 -0.073 0.028 -0.108 -0.810 0.522 1.708 0.055
H 0.178 1.591 -2.281 0.090 -0.070 -0.054 -0.500 0.013 -0.372 0.013

Sum of the work: 3.528 eV. Energy above the relaxed shape: 3.805 eV

C=C(CO/C=C/C#CC)c1ccc(C#N)cc1

30
positions, displacements, forces, work
C -2.271 -2.477 -0.112 0.000 0.000 0.000 0.008 -0.003 -0.031 0.000
C -1.347 -1.539 -0.350 0.000 0.000 0.000 0.001 -0.023 0.006 0.000
C -1.153 -0.426 0.634 0.000 0.000 0.000 0.019 -0.004 0.025 0.000
O 0.225 -0.356 0.968 0.000 0.000 0.000 -0.001 0.002 0.005 0.000
C 0.580 0.631 1.818 0.000 0.000 0.000 0.004 0.013 0.012 0.000
C -0.229 1.537 2.392 0.000 0.000 0.000 0.016 -0.011 0.000 0.000
C 0.289 2.526 3.277 0.000 0.000 0.000 -0.024 -0.045 -0.039 0.000
C 0.698 3.375 4.033 0.000 0.000 0.000 0.022 0.051 0.041 0.000
C 1.201 4.396 4.946 0.000 0.000 0.000 0.001 -0.015 -0.008 0.000
C -0.536 -1.522 -1.586 0.000 0.000 0.000 -0.018 0.035 0.024 0.000
C -0.245 -2.710 -2.264 0.000 0.000 0.000 0.024 -0.037 -0.064 0.000
C 0.479 -2.702 -3.444 0.000 0.000 0.000 -0.078 -0.170 0.106 0.000
C 0.942 -1.492 -3.965 0.000 0.000 0.000 0.198 0.044 -0.321 0.000
C 1.690 -1.475 -5.186 0.000 0.000 0.000 6.162 0.126 -10.191 0.000
N 2.410 -1.459 -6.377 0.119 0.003 -0.199 -6.298 -0.133 10.418 1.412
C 0.682 -0.300 -3.287 0.000 0.000 0.000 -0.041 0.133 0.094 0.000
C -0.043 -0.321 -2.106 0.000 0.000 0.000 0.023 0.027 -0.033 0.000
H -2.498 -3.248 -0.834 0.000 0.000 0.000 -0.004 0.000 0.008 0.000
H -2.838 -2.477 0.808 0.000 0.000 0.000 -0.003 0.005 0.011 0.000
H -1.747 -0.611 1.533 0.000 0.000 0.000 0.002 0.000 -0.018 0.000
H -1.470 0.533 0.211 0.000 0.000 0.000 -0.011 0.016 -0.007 0.000
H 1.644 0.621 2.006 0.000 0.000 0.000 -0.021 -0.002 -0.007 0.000
H -1.293 1.540 2.210 0.000 0.000 0.000 0.001 -0.001 -0.004 0.000
H 0.378 4.880 5.469 0.000 0.000 0.000 0.004 0.001 0.000 0.000
H 1.863 3.957 5.689 0.000 0.000 0.000 -0.002 0.004 0.004 0.000
H 1.756 5.161 4.406 0.000 0.000 0.000 -0.002 0.004 0.001 0.000
H -0.574 -3.653 -1.852 0.000 0.000 0.000 0.007 -0.001 -0.008 0.000
H 0.700 -3.625 -3.959 0.000 0.000 0.000 0.007 0.002 -0.010 0.000
H 1.052 0.633 -3.687 0.000 0.000 0.000 0.000 -0.006 -0.003 0.000
H -0.226 0.610 -1.590 0.000 0.000 0.000 0.006 -0.012 -0.008 0.000

Sum of the work: 1.412 eV. Energy above the relaxed shape: 1.854 eV

C=C[C@@H](OC/C=C/[S@](C)=O)N(C)C

30
positions, displacements, forces, work
C -0.089 -2.255 -1.459 0.094 -0.013 0.005 -9.737 0.750 1.676 0.458
C 0.811 -1.424 -1.298 -0.005 -0.029 -0.073 1.978 6.235 3.114 0.209
C 0.621 -0.048 -0.613 0.025 -0.048 0.108 1.425 0.035 -5.063 0.256
O 1.572 0.104 0.329 0.020 -0.102 0.029 0.000 2.178 0.840 0.099
C 1.283 1.317 1.146 0.054 0.020 0.006 -1.375 -0.810 -0.386 0.046
C 0.255 0.889 2.140 -0.002 -0.038 -0.078 -1.850 1.043 3.304 0.147
C -0.155 -0.362 2.487 -0.006 -0.045 0.032 1.493 0.493 -2.422 0.054
S -1.354 -0.620 3.738 -0.087 0.006 -0.055 1.368 1.741 2.344 0.119
C -2.590 -1.301 2.772 0.005 -0.025 0.006 -0.124 2.319 -3.651 0.040
O -1.784 0.744 4.250 -0.060 0.056 -0.052 0.171 -1.502 -0.859 0.025
N 0.679 1.119 -1.728 -0.034 0.071 -0.005 3.043 -1.848 4.986 0.130
C 1.896 1.043 -2.424 -0.049 0.066 0.068 0.684 -4.171 -0.845 0.183
C -0.415 1.064 -2.500 0.033 -0.036 0.090 -0.961 2.129 -5.498 0.302
H -1.370 -2.087 -1.179 -0.159 -0.128 0.096 3.933 0.137 -0.711 0.356
H -0.047 -3.147 -1.817 -0.042 0.088 0.036 0.942 -5.405 -2.229 0.298
H 1.795 -1.653 -1.369 -0.049 0.032 0.038 2.952 -0.800 -0.813 0.101
H -0.362 0.168 -0.450 0.056 0.088 -0.134 -2.766 -0.276 2.059 0.228
H 0.742 2.234 0.602 -0.094 0.109 0.058 2.061 -2.001 0.522 0.191
H 2.234 1.481 1.671 0.071 -0.153 0.080 -0.356 0.671 -0.449 0.082
H -0.230 1.756 2.813 -0.090 0.033 -0.028 1.059 -1.874 -1.602 0.056
H 0.284 -1.228 1.898 0.075 -0.049 -0.008 -0.804 0.841 1.094 0.055
H -2.953 -0.487 2.062 -0.058 0.009 -0.007 0.847 -0.838 0.371 0.030
H -3.444 -1.405 3.315 -0.027 0.127 -0.116 -2.060 -1.247 1.968 0.166
H -2.224 -2.133 2.198 0.020 0.029 -0.043 -0.098 -0.523 0.069 0.010
H 2.033 1.818 -3.039 -0.031 -0.087 0.012 0.603 3.579 -1.883 0.176
H 1.934 0.200 -3.219 -0.018 0.054 -0.010 -0.368 0.465 1.040 -0.011
H 2.785 0.848 -1.836 -0.004 -0.021 -0.021 -0.198 0.354 0.557 0.009
H -1.341 1.268 -2.109 0.011 0.055 -0.118 -2.079 0.045 1.970 0.126
H -0.350 1.978 -3.199 0.012 0.014 0.048 0.022 -1.105 0.479 -0.004
H -0.528 0.237 -3.203 0.027 0.034 0.013 0.197 -0.617 0.018 0.008

Sum of the work: 3.944 eV. Energy above the relaxed shape: 4.174 eV

CO[SiH2]C#N

10
positions, displacements, forces, work
C -1.292 -0.823 -0.353 -0.006 0.014 -0.050 -1.080 0.895 2.991 0.065
O -0.409 -0.551 0.775 0.005 0.017 -0.013 -0.579 -0.278 -0.373 0.001
Si 1.076 0.058 0.625 0.020 -0.023 0.022 -0.592 0.374 -0.803 0.019
C 0.880 1.715 -0.227 -0.008 -0.016 0.005 0.359 -1.034 0.606 -0.008
N 0.772 2.727 -0.764 0.018 -0.021 0.009 -0.154 0.897 -0.493 0.013
H -0.825 -1.477 -0.990 -0.014 0.025 0.036 1.124 -1.327 -1.807 0.057
H -1.586 0.116 -0.810 -0.012 0.027 -0.008 -0.045 -0.065 -0.186 0.000
H -2.167 -1.351 0.087 0.005 -0.031 -0.008 0.493 0.588 -0.411 0.006
H 1.617 0.291 1.936 -0.017 -0.004 0.007 0.273 -0.001 0.424 0.001
H 1.901 -0.737 -0.287 -0.023 -0.021 -0.011 0.204 -0.051 0.052 0.002

Sum of the work: 0.156 eV. Energy above the relaxed shape: 0.151 eV